Enthalpies of homolysis (calculated, isolated molecules, 298.15 K, ±0.6 kcal/mol)

O=C(Oc1ccncc1)c1ccnnn1:

| bond | radicals formed | enthalpy of homolysis (kcal/mol) |
| --- | --- | --- |
| C-O | O=[C]c1ccnnn1 + [O]c1ccncc1 | 82.5 |
| C-O | [O]C(=O)c1ccnnn1 + [c]1ccncc1 | 101.5 |
| C-C | O=[C]Oc1ccncc1 + [c]1ccnnn1 | 96.4 |
| C-H | O=C(Oc1[c]cncc1)c1ccnnn1 + hydrogen atom, [H] | 113.9 |
| C-H | O=C(Oc1c[c]ncc1)c1ccnnn1 + hydrogen atom, [H] | 107.9 |
| C-H | O=C(Oc1ccncc1)c1[c]cnnn1 + hydrogen atom, [H] | 113.8 |
| C-H | O=C(Oc1ccncc1)c1c[c]nnn1 + hydrogen atom, [H] | 108.2 |

O=C(Oc1ccncn1)c1ccn[nH]1:

| bond | radicals formed | enthalpy of homolysis (kcal/mol) |
| --- | --- | --- |
| C-O | O=[C]c1ccn[nH]1 + [O]c1ccncn1 | 86.9 |
| C-O | [O]C(=O)c1ccn[nH]1 + [c]1ccncn1 | 100.5 |
| C-C | O=[C]Oc1ccncn1 + [c]1ccn[nH]1 | 112.8 |
| C-H | O=C(Oc1[c]cncn1)c1ccn[nH]1 + hydrogen atom, [H] | 114.5 |
| C-H | O=C(Oc1c[c]ncn1)c1ccn[nH]1 + hydrogen atom, [H] | 108.0 |
| C-H | O=C(Oc1ccn[c]n1)c1ccn[nH]1 + hydrogen atom, [H] | 109.5 |
| C-H | O=C(Oc1ccncn1)c1[c]cn[nH]1 + hydrogen atom, [H] | 121.7 |
| C-H | O=C(Oc1ccncn1)c1c[c]n[nH]1 + hydrogen atom, [H] | 118.3 |
| N-H | O=C(Oc1ccncn1)C1=CC=N[N]1 + hydrogen atom, [H] | 113.6 |

O=C(Oc1ccnnn1)C1Cc2cncnc21:

| bond | radicals formed | enthalpy of homolysis (kcal/mol) |
| --- | --- | --- |
| C-O | O=[C]C1Cc2cncnc21 + [O]c1ccnnn1 | 77.0 |
| C-O | [O]C(=O)C1Cc2cncnc21 + [c]1ccnnn1 | 98.8 |
| C-C | O=[C]Oc1ccnnn1 + [CH]1Cc2cncnc21 | 85.5 |
| C-H | O=C(Oc1[c]cnnn1)C1Cc2cncnc21 + hydrogen atom, [H] | 112.5 |
| C-H | O=C(Oc1c[c]nnn1)C1Cc2cncnc21 + hydrogen atom, [H] | 109.0 |
| C-H | O=C(Oc1ccnnn1)[C]1Cc2cncnc21 + hydrogen atom, [H] | 91.4 |
| C-H | O=C(Oc1ccnnn1)C1[CH]c2cncnc21 + hydrogen atom, [H] | 94.8 |
| C-H | O=C(Oc1ccnnn1)C1Cc2[c]ncnc21 + hydrogen atom, [H] | 106.6 |
| C-H | O=C(Oc1ccnnn1)C1Cc2cn[c]nc21 + hydrogen atom, [H] | 109.1 |